## Geometry (calculated, gas phase, Å, at the energy minimum)

42
C15H20N2O3S2
O 1.58 1.52 1.19
O 0.31 -2.29 0.07
H -1.05 2.44 1.23
C 1.23 -1.13 -1.76
C -0.25 1.66 -2.04
H 1.20 -0.87 2.24
C 0.80 -1.85 2.42
C 0.76 -2.34 3.73
C -0.22 -3.91 1.66
H 1.88 -2.00 -1.84
H 1.63 2.47 -2.71
H 1.69 -0.77 0.28
C 0.24 -3.60 4.01
H -1.01 0.68 -3.64
H -0.42 4.34 -0.15
H -2.77 0.29 -1.55
H -1.21 -0.38 -0.49
C 0.80 -1.00 -0.30
H 2.35 2.03 1.47
C -1.22 3.70 -0.53
N -1.14 0.65 -2.63
S -0.94 3.37 -2.29
O 1.72 3.06 -0.43
C 0.31 -2.64 1.38
H 0.37 -1.26 -2.42
C -0.30 0.02 -0.03
H -2.17 4.22 -0.41
H 1.14 -1.72 4.53
C -1.22 2.35 0.15
S 2.24 0.27 -2.26
H 0.84 1.40 -3.87
C -0.25 -4.38 2.96
N -2.53 0.76 -2.41
H -2.79 1.74 -2.33
C 1.07 1.54 -2.81
H -2.18 1.85 0.01
C 1.17 2.09 0.03
H -0.59 -4.50 0.84
H -0.66 -5.36 3.16
C -0.12 1.47 -0.49
H 0.21 -3.96 5.02
H -0.48 0.03 1.05

Structure: NN[C@]12CSC[C@H](Oc3ccccc3)C[C@]1(C(=O)O)CCS2

42
C15H20N2O3S2
C 0.15 2.70 2.33
S -2.43 -0.50 2.24
H 2.11 -2.58 3.33
C 2.01 0.86 0.92
H 0.18 2.06 -4.17
H -0.56 -1.89 2.65
C 0.38 0.03 2.73
H 0.45 -1.52 0.54
C -0.97 -1.60 -3.79
H -3.23 -1.30 0.18
C -0.14 1.03 -4.07
H -1.91 -2.32 0.77
H 2.60 -1.70 2.03
S 0.24 1.56 3.74
H -1.32 1.59 1.27
O -1.34 -1.34 -1.51
H -1.67 0.43 -0.50
H -1.30 -2.62 -3.66
O 3.00 0.29 1.32
H 0.77 -0.34 -0.71
C -0.94 -0.76 -2.68
C 0.17 -0.53 0.18
C -2.24 -1.28 0.63
O 2.11 1.84 -0.00
N 1.82 -1.90 2.65
C -0.27 1.83 1.16
C -0.60 -1.11 -5.04
H 0.11 0.58 -6.15
H -0.46 1.23 -1.96
H -0.99 -0.91 4.04
H -0.64 -1.77 -5.89
C -0.18 0.21 -5.18
H 3.06 1.91 -0.21
C -0.52 0.56 -2.81
H 1.11 3.17 2.17
C -1.29 -0.57 -0.30
H -0.59 3.47 2.55
C -0.83 -0.89 2.96
H 2.28 -0.09 3.43
N 1.48 -0.71 3.36
H -0.13 2.34 0.21
C 0.55 0.53 1.25

Structure: NN[C@]12CSC[C@H](Oc3ccccc3)C[C@@]1(C(=O)O)CCS2

33
C10H13N5O4S
C 0.93 1.92 -0.94
N -1.07 -2.64 -1.36
H -2.01 0.66 1.39
H 0.18 -0.43 -3.26
H 3.27 0.35 0.87
C -0.61 -0.02 -2.64
C 0.27 -0.25 2.91
C 0.98 0.41 -0.70
H 1.86 2.35 -0.56
H 0.76 3.37 -2.53
C -0.27 -0.34 -1.19
H 1.55 1.86 -3.01
H -2.84 -1.33 1.39
H 1.84 -0.01 -1.22
O -1.76 0.30 3.80
C 1.12 0.17 0.78
H -1.55 -0.51 -2.89
O -1.40 0.10 -0.42
N 0.01 -1.76 -1.10
N 1.45 -0.22 3.49
N 2.53 0.01 2.73
H -1.18 -2.74 -2.35
S -0.85 1.72 -3.01
H -1.93 -2.27 -0.96
C 2.36 0.19 1.43
H 0.11 2.35 -0.36
O -1.89 -1.39 1.31
N -0.84 -0.49 3.86
C -1.38 -0.12 0.97
O -0.75 -1.44 4.60
C 0.75 2.29 -2.40
H 0.38 -2.01 -0.19
C 0.00 -0.05 1.56

Structure: NN[C@]12CSCC[C@H]1c1cnnc([N+](=O)[O-])c1[C@H](O)O2